# Computed proton affinities of CCCC(C)CCO (gas phase, 298.15 K, ±1.9 kJ/mol)

{"ion_formed": "CCCC(C)CC[OH2+]", "atom": "O", "proton_affinity_kj_per_mol": 802}